## Computed tautomeric equilibria (gas phase, 298.15 K, from a machine-learned potential, ±3 kJ/mol)

tautomer A,tautomer B,ΔH (A to B) (kJ/mol),ΔG (A to B) (kJ/mol)
N=C(O)CNS(=O)(=O)CCc1ccccc1,NC(=O)CNS(=O)(=O)CCc1ccccc1,-52,-54
NC(O)=CNS(=O)(=O)CCc1ccccc1,NC(=O)CNS(=O)(=O)CCc1ccccc1,-98,-96